# Bond dissociation enthalpies (computed, gas phase, 298.15 K, ±0.5 kcal/mol)

## CCCNC(=O)NCOC(C)=O

bond: radicals formed | bond dissociation enthalpy (kcal/mol)
C-C: [CH2]C + [CH2]NC(=O)NCOC(C)=O | 83.4
C-O: [CH2]NC(=O)NCCC + CC([O])=O | 87.3
C-C: [CH3] + [CH2]CNC(=O)NCOC(C)=O | 90.3
C-N: [CH2]CC + CC(=O)OCNC([NH])=O | 92.5
C-H: CC[CH]NC(=O)NCOC(C)=O + [H] | 94.1
C-C: CCCNC(=O)NCO[C]=O + [CH3] | 94.6
C-N: CCCNC([NH])=O + [CH2]OC(C)=O | 94.7
C-N: CCC[NH] + CC(=O)OCN[C]=O | 95.6
C-N: CCCN[C]=O + CC(=O)OC[NH] | 96.9
C-H: [CH2]C(=O)OCNC(=O)NCCC + [H] | 98.7
C-H: CCCNC(=O)N[CH]OC(C)=O + [H] | 99.1
C-H: C[CH]CNC(=O)NCOC(C)=O + [H] | 100.0
C-O: CCCNC(=O)NC[O] + C[C]=O | 101.2
C-H: [CH2]CCNC(=O)NCOC(C)=O + [H] | 101.3
N-H: CCC[N]C(=O)NCOC(C)=O + [H] | 103.2
N-H: CCCNC(=O)[N]COC(C)=O + [H] | 105.4

## CCCNC(=O)NCSC

C-S: [CH2]NC(=O)NCCC + C[S] | 67.8
C-S: CCCNC(=O)NC[S] + [CH3] | 74.6
C-C: [CH2]C + [CH2]NC(=O)NCSC | 82.9
C-N: CCCNC([NH])=O + [CH2]SC | 83.7
C-C: [CH3] + [CH2]CNC(=O)NCSC | 90.0
C-N: [CH2]CC + CSCNC([NH])=O | 91.1
C-H: CCCNC(=O)N[CH]SC + [H] | 91.2
C-H: CC[CH]NC(=O)NCSC + [H] | 93.4
C-N: CCCN[C]=O + CSC[NH] | 94.1
C-N: CCC[NH] + CSCN[C]=O | 94.2
C-H: [CH2]SCNC(=O)NCCC + [H] | 94.2
C-H: C[CH]CNC(=O)NCSC + [H] | 99.7
N-H: CCCNC(=O)[N]CSC + [H] | 100.9
C-H: [CH2]CCNC(=O)NCSC + [H] | 101.5
N-H: CCC[N]C(=O)NCSC + [H] | 102.0

## CCCNC(=O)NC[N+](=O)[O-]

C-N: [CH2]NC(=O)NCCC + O=[N+][O-] | 57.2
C-C: [CH2]C + [CH2]NC(=O)NC[N+](=O)[O-] | 84.0
C-H: CCCNC(=O)N[CH][N+](=O)[O-] + [H] | 87.1
C-C: [CH3] + [CH2]CNC(=O)NC[N+](=O)[O-] | 90.5
C-N: CCCNC([NH])=O + [CH2][N+](=O)[O-] | 92.9
C-N: [CH2]CC + [NH]C(=O)NC[N+](=O)[O-] | 93.8
C-H: CC[CH]NC(=O)NC[N+](=O)[O-] + [H] | 94.0
C-N: CCCN[C]=O + [NH]C[N+](=O)[O-] | 94.7
C-N: CCC[NH] + O=[C]NC[N+](=O)[O-] | 98.3
C-H: C[CH]CNC(=O)NC[N+](=O)[O-] + [H] | 98.8
C-H: [CH2]CCNC(=O)NC[N+](=O)[O-] + [H] | 101.3
N-H: CCC[N]C(=O)NC[N+](=O)[O-] + [H] | 104.0
N-H: CCCNC(=O)[N]C[N+](=O)[O-] + [H] | 106.6

## CCCNC(=O)NCc1ccccc1

C-N: CCCNC([NH])=O + [CH2]c1ccccc1 | 78.1
C-C: [CH2]C + [CH2]NC(=O)NCc1ccccc1 | 83.5
C-H: CCCNC(=O)N[CH]c1ccccc1 + [H] | 83.8
C-C: [CH3] + [CH2]CNC(=O)NCc1ccccc1 | 90.3
C-N: [CH2]CC + [NH]C(=O)NCc1ccccc1 | 90.9
C-H: CC[CH]NC(=O)NCc1ccccc1 + [H] | 93.2
C-N: CCC[NH] + O=[C]NCc1ccccc1 | 94.2
C-N: CCCN[C]=O + [NH]Cc1ccccc1 | 94.4
C-C: [CH2]NC(=O)NCCC + [c]1ccccc1 | 96.4
C-H: C[CH]CNC(=O)NCc1ccccc1 + [H] | 99.2
C-H: [CH2]CCNC(=O)NCc1ccccc1 + [H] | 101.3
N-H: CCC[N]C(=O)NCc1ccccc1 + [H] | 101.6
N-H: CCCNC(=O)[N]Cc1ccccc1 + [H] | 101.7
C-H: CCCNC(=O)NCc1[c]cccc1 + [H] | 112.4
C-H: CCCNC(=O)NCc1c[c]ccc1 + [H] | 112.4
C-H: CCCNC(=O)NCc1cc[c]cc1 + [H] | 112.7

## CCNC(=O)NCC(C)C

C-C: [CH2]NC(=O)NCC + C[CH]C | 81.4
C-C: [CH3] + [CH2]NC(=O)NCC(C)C | 83.4
C-C: C[CH]CNC(=O)NCC + [CH3] | 88.7
C-N: [CH2]C + CC(C)CNC([NH])=O | 89.1
C-N: CCNC([NH])=O + [CH2]C(C)C | 90.2
C-H: C[CH]NC(=O)NCC(C)C + [H] | 92.3
C-N: CC[NH] + CC(C)CN[C]=O | 92.9
C-N: CCN[C]=O + CC(C)C[NH] | 93.0
C-H: CCNC(=O)N[CH]C(C)C + [H] | 93.3
C-H: CCNC(=O)NC[C](C)C + [H] | 97.0
N-H: CC[N]C(=O)NCC(C)C + [H] | 100.3
N-H: CCNC(=O)[N]CC(C)C + [H] | 100.6
C-H: [CH2]C(C)CNC(=O)NCC + [H] | 101.5
C-H: [CH2]CNC(=O)NCC(C)C + [H] | 101.8

## CCNC(=O)NCC(F)(F)F

C-C: [CH3] + [CH2]NC(=O)NCC(F)(F)F | 84.3
C-N: [CH2]C + [NH]C(=O)NCC(F)(F)F | 91.6
C-N: CCNC([NH])=O + [CH2]C(F)(F)F | 91.7
C-C: [CH2]NC(=O)NCC + F[C](F)F | 93.2
C-H: C[CH]NC(=O)NCC(F)(F)F + [H] | 93.9
C-H: CCNC(=O)N[CH]C(F)(F)F + [H] | 94.4
C-N: CCN[C]=O + [NH]CC(F)(F)F | 94.8
C-N: CC[NH] + O=[C]NCC(F)(F)F | 95.5
N-H: CCNC(=O)[N]CC(F)(F)F + [H] | 102.2
C-H: [CH2]CNC(=O)NCC(F)(F)F + [H] | 102.4
N-H: CC[N]C(=O)NCC(F)(F)F + [H] | 103.0
C-F: CCNC(=O)NC[C](F)F + [F] | 127.8

## CCNC(=O)NCC(N)=O

C-C: [CH2]NC(=O)NCC + N[C]=O | 82.5
C-C: [CH3] + [CH2]NC(=O)NCC(N)=O | 83.6
C-H: CCNC(=O)N[CH]C(N)=O + [H] | 83.8
C-N: CCNC([NH])=O + [CH2]C(N)=O | 88.6
C-N: [CH2]C + [NH]C(=O)NCC(N)=O | 90.8
C-H: C[CH]NC(=O)NCC(N)=O + [H] | 92.5
C-N: CCN[C]=O + [NH]CC(N)=O | 93.4
C-N: CC[NH] + NC(=O)CN[C]=O | 95.1
C-N: CCNC(=O)NC[C]=O + [NH2] | 100.8
N-H: CC[N]C(=O)NCC(N)=O + [H] | 101.6
N-H: CCNC(=O)[N]CC(N)=O + [H] | 101.7
C-H: [CH2]CNC(=O)NCC(N)=O + [H] | 102.6
N-H: CCNC(=O)NCC([NH])=O + [H] | 113.4

## CCNC(=O)NCC=O

C-C: [CH2]NC(=O)NCC + [CH]=O | 78.0
C-H: CCNC(=O)N[CH]C=O + [H] | 78.1
C-C: [CH3] + [CH2]NC(=O)NCC=O | 83.9
C-N: CCNC([NH])=O + [CH2]C=O | 84.1
C-H: CCNC(=O)NC[C]=O + [H] | 90.7
C-N: [CH2]C + [NH]C(=O)NCC=O | 91.2
C-H: C[CH]NC(=O)NCC=O + [H] | 93.0
C-N: CC[NH] + O=[C]NCC=O | 94.9
C-N: CCN[C]=O + [NH]CC=O | 94.9
C-H: [CH2]CNC(=O)NCC=O + [H] | 102.3
N-H: CC[N]C(=O)NCC=O + [H] | 102.3
N-H: CCNC(=O)[N]CC=O + [H] | 103.7